# Proton affinities, calculated (gas phase, 298.15 K, ±0.02 eV)

## CS(=O)(=O)N1CCN(Br)CC1

ion formed	atom	proton affinity (eV)
CS(=O)(=O)N1CC[NH+](Br)CC1	N	9.264
CS(=O)(=[OH+])N1CCN(Br)CC1	O	8.420

## N#CCCN(CNCN)c1nsnc1O

ion formed	atom	proton affinity (eV)
N#CCCN(CNC[NH3+])c1nsnc1O	N	10.152
N#CCCN(C[NH2+]CN)c1nsnc1O	N	10.093
N#CCCN(CNCN)c1[nH+]snc1O	N	9.585
N#CCC[NH+](CNCN)c1nsnc1O	N	9.561
[NH+]#CCCN(CNCN)c1nsnc1O	N	8.357